Bond dissociation enthalpies of Nc1c[nH]c([N+](=O)[O-])n1, calculated (gas phase, 298.15 K, machine-learned potential, ±0.02 eV):

bond	radicals formed	bond dissociation enthalpy (eV)
C-H	Nc1[c][nH]c([N+](=O)[O-])n1 + hydrogen atom, [H]	4.984
C-N	amino radical, [NH2] + O=[N+]([O-])c1n[c]c[nH]1	4.780
N-H	[NH]c1c[nH]c([N+](=O)[O-])n1 + hydrogen atom, [H]	3.883
N-H	NC1=C[N]C([N+](=O)[O-])=N1 + hydrogen atom, [H]	3.697
C-N	Nc1c[nH][c]n1 + O=[N+][O-]	3.259